Isomers of C8H13NO3, calculated (isolated molecules, 298.15 K, ±0.2 kcal/mol):

isomer                ΔH relative to the lowest isomer listed (kcal/mol)
CO/C=N/OC(=O)CC1CCC1  0.0
CO/C=N\OC(=O)CC1CCC1  3.6